Calculated positions (Å), relaxed positions (Å), forces (kcal/mol/Å, ±0.2) and work on the way back, half of force times distance (kcal/mol), a distorted molecule. Atoms in the order of the SMILES, hydrogens last

C=C[C@H](OC#N)Oc1ccccc1

atom x y z x0 y0 z0 Fx Fy Fz work
C1 3.671 0.206 1.119 3.630 0.359 0.962 69.1 151.5 -133.1 20.6
C2 2.580 -0.380 1.210 2.507 -0.275 1.292 -169.2 -74.5 86.5 5.8
C3 1.179 0.139 0.820 1.184 0.178 0.800 67.6 -19.9 19.5 -0.4
O4 0.581 0.939 1.929 0.470 0.870 1.913 -49.2 -192.9 -28.0 9.6
C5 0.831 2.048 2.228 0.880 2.079 2.089 70.8 372.3 29.4 5.5
N6 1.026 3.340 2.319 1.239 3.175 2.231 -28.4 -210.9 -7.4 14.7
O7 0.382 -0.956 0.503 0.415 -0.902 0.475 67.2 58.0 46.6 2.0
C8 -0.630 -0.585 -0.231 -0.714 -0.696 -0.298 -140.5 -25.3 -76.4 9.9
C9 -1.275 0.685 -0.594 -1.261 0.551 -0.565 -13.6 -117.2 -3.7 7.7
C10 -2.585 0.589 -1.378 -2.393 0.628 -1.374 123.7 130.6 93.9 14.6
C11 -3.079 -0.484 -1.831 -2.975 -0.518 -1.894 46.9 -112.9 20.0 3.7
C12 -2.346 -1.674 -1.451 -2.421 -1.762 -1.603 -149.0 -96.2 -125.3 19.3
C13 -1.317 -1.905 -0.716 -1.290 -1.855 -0.807 38.4 180.0 37.4 3.3
H14 4.657 -0.092 1.292 4.587 0.040 1.347 24.4 -5.6 17.9 -0.7
H15 3.525 1.277 0.156 3.618 1.216 0.302 21.8 -69.1 69.9 8.2
H16 2.386 -1.134 2.015 2.496 -1.128 1.958 15.1 -2.4 -22.6 1.5
H17 1.320 0.831 0.048 1.261 0.906 -0.010 -8.8 23.4 -34.2 2.1
H18 -0.905 1.637 -0.347 -0.847 1.455 -0.144 9.3 21.1 10.9 -0.5
H19 -2.965 1.579 -1.409 -2.822 1.598 -1.583 -17.9 13.5 -19.0 0.5
H20 -3.778 -0.496 -2.547 -3.856 -0.446 -2.516 -65.7 -9.0 -45.4 1.6
H21 -2.890 -2.776 -2.033 -2.867 -2.662 -2.001 38.6 76.0 42.9 5.5
H22 -0.930 -2.805 -0.660 -0.838 -2.808 -0.575 49.4 -90.4 20.1 3.3

Sum of the work: 137.8 kcal/mol. Energy above the relaxed shape: 155.5 kcal/mol